Computed electron affinities of radicals (isolated molecules, 298.15 K, from a machine-learned potential, ±0.5 kcal/mol):

radical,anion,electron affinity (kcal/mol)
[NH]CN1CCOCC1,[NH-]CN1CCOCC1,27.1
CC(C)(C)[C](N)C(=O)OCBr,CC(C)(C)[C-](N)C(=O)OCBr,34.7
O=C[C]1C=CCC=C1,O=C[C-]1C=CCC=C1,39.5
CC(C)(C)C([NH])C(=O)OCBr,CC(C)(C)C([NH-])C(=O)OCBr,40.1
C=C[C]1CC(C=C)CCC1=O,C=C[C-]1CC(C=C)CCC1=O,42.1
C=CC1C[CH]C(=O)C(C=C)C1,C=CC1C[CH-]C(=O)C(C=C)C1,42.6
N#Cc1ccc([C](N)C(=O)O)cc1,N#Cc1ccc([C-](N)C(=O)O)cc1,49.7
[O]c1nncn1B(O)O,[O-]c1nncn1B(O)O,72.9
[NH]C(=O)c1cncc(Br)c1,[NH-]C(=O)c1cncc(Br)c1,80.6
N#Cc1ccc(C(N)C([O])=O)cc1,N#Cc1ccc(C(N)C(=O)[O-])cc1,96.8
[O]B(O)n1cnnc1O,[O-]B(O)n1cnnc1O,113.1